# Computed bond strengths (isolated molecules, 298.15 K, ±1.9 kJ/mol)

## SC1CCC(S)C1

bond: radicals formed, bond dissociation enthalpy (kJ/mol)
C-S: [SH] + SC1C[CH]CC1, 299
S-H: [S]C1CCC(S)C1 + [H], 365
C-H: S[C]1CCC(S)C1 + [H], 380
C-H: SC1[CH]CC(S)C1 + [H], 400
C-H: SC1[CH]C(S)CC1 + [H], 401

## C#CC1CCCC(N)C1

C-N: C#CC1C[CH]CCC1 + [NH2], 362
C-H: C#C[C]1CCCC(N)C1 + [H], 364
C-H: C#CC1CCC[C](N)C1 + [H], 381
C-H: C#CC1C[CH]CC(N)C1 + [H], 414
C-H: C#CC1CC[CH]C(N)C1 + [H], 418
C-H: C#CC1[CH]CCC(N)C1 + [H], 421
N-H: C#CC1CCCC([NH])C1 + [H], 421
C-H: C#CC1[CH]C(N)CCC1 + [H], 422
C-C: [C]#C + NC1C[CH]CCC1, 520
C-H: [C]#CC1CCCC(N)C1 + [H], 557